Deprotonation enthalpies (calculated, isolated molecules, 298.15 K, from a machine-learned potential, ±0.5 kcal/mol)

SCOCBr

ion formed: atom; deprotonation enthalpy (kcal/mol)
[S-]COCBr: S; 339.0

CC(=O)OCON=O

[CH2-]C(=O)OCON=O: C; 360.6

COC(=O)CON=O

COC(=O)[CH-]ON=O: C; 360.5